Electron affinities of radicals, computed (isolated molecules, 298.15 K, ±0.02 eV)

radical	anion	electron affinity (eV)
C#CC1[C](C(=O)O)CCC1NO	C#CC1[C-](C(=O)O)CCC1NO	1.875
COC(=O)[C]1CCC=C1B(O)O	COC(=O)[C-]1CCC=C1B(O)O	1.919
CC(=O)OCNC(=O)c1cccc([NH])c1	CC(=O)OCNC(=O)c1cccc([NH-])c1	2.026
[CH2]C(=O)OCNC(=O)c1cccc(N)c1	[CH2-]C(=O)OCNC(=O)c1cccc(N)c1	2.250
[CH2]C(=O)N1CCC(Oc2nnn(CO)n2)(N(C)C)C1(F)C(S)CO	[CH2-]C(=O)N1CCC(Oc2nnn(CO)n2)(N(C)C)C1(F)C(S)CO	2.479
CC(=O)N1CCC(Oc2nnn(CO)n2)(N(C)C)C1(F)C([S])CO	CC(=O)N1CCC(Oc2nnn(CO)n2)(N(C)C)C1(F)C([S-])CO	3.148
CC(=O)OC[N]C(=O)c1cccc(N)c1	CC(=O)OC[N-]C(=O)c1cccc(N)c1	3.238
COC(=O)C1CCC=C1B([O])O	COC(=O)C1CCC=C1B([O-])O	3.390
[C]#CC1C(NO)CCC1C(=O)O	[C-]#CC1C(NO)CCC1C(=O)O	3.786
C#CC1C(NO)CCC1C([O])=O	C#CC1C(NO)CCC1C(=O)[O-]	3.823